Conformers of O=C/C=C/C=C\C=C/Cc1ccccc1 (calculated, isolated molecules, atoms numbered as in the SMILES, hydrogens last, machine-learned potential, ±0.1 kcal/mol):

conformer: shape, energy above the lowest (kcal/mol)
1: O1-C2-C3-C4 -180°; C3-C4-C5-C6 -180°; C5-C6-C7-C8 179°; C7-C8-C9-C10 116°; C8-C9-C10-C11 -75°, 0.00
2: O1-C2-C3-C4 178°; C3-C4-C5-C6 171°; C5-C6-C7-C8 -52°; C7-C8-C9-C10 115°; C8-C9-C10-C11 -167°, 0.78
3: O1-C2-C3-C4 180°; C3-C4-C5-C6 -180°; C5-C6-C7-C8 -180°; C7-C8-C9-C10 179°; C8-C9-C10-C11 90°, 1.02
4: O1-C2-C3-C4 180°; C3-C4-C5-C6 179°; C5-C6-C7-C8 -179°; C7-C8-C9-C10 -84°; C8-C9-C10-C11 130°, 1.12
5: O1-C2-C3-C4 -1°; C3-C4-C5-C6 179°; C5-C6-C7-C8 180°; C7-C8-C9-C10 -110°; C8-C9-C10-C11 -124°, 1.56